Electron affinities of radicals, computed (isolated molecules, 298.15 K, ±3 kJ/mol)

| radical | anion | electron affinity (kJ/mol) |
| --- | --- | --- |
| C#CC[C](Cc1ccc(C)cc1)C(=O)O | C#CC[C-](Cc1ccc(C)cc1)C(=O)O | 190.8 |
| COc1ccc(CC([O])C2CO2)cc1 | COc1ccc(CC([O-])C2CO2)cc1 | 238.2 |
| [CH2]S(=O)(=O)c1ccnc(C(=O)OC)c1 | [CH2-]S(=O)(=O)c1ccnc(C(=O)OC)c1 | 270.4 |
| CC(C)(CB([O])O)c1ncnc2snnc12 | CC(C)(CB([O-])O)c1ncnc2snnc12 | 316.8 |
| [C]#CCC(Cc1ccc(C)cc1)C(=O)O | [C-]#CCC(Cc1ccc(C)cc1)C(=O)O | 350.7 |
| C#CCC(Cc1ccc(C)cc1)C([O])=O | C#CCC(Cc1ccc(C)cc1)C(=O)[O-] | 360.8 |